## Reaction enthalpies from bond strengths (computed, gas phase, 298.15 K, bond dissociation enthalpies in kcal/mol, ±0.5 kcal/mol)

O=C(O)CC(=O)C1CCC1 + chlorine, ClCl -> O=C(Cl)C1CCC1 + O=C(O)CCl: ΔH -24.5 kcal/mol
  broken: C-C in O=C(O)CC(=O)C1CCC1 78.6, Cl-Cl in chlorine, ClCl 57.8
  formed: C-Cl in O=C(Cl)C1CCC1 85.0, C-Cl in O=C(O)CCl 75.9

O=C(O)CC(=O)CF + hydrogen fluoride, F -> O=C(O)CC(=O)C(F)F + hydrogen, [H][H]: ΔH 16.4 kcal/mol
  broken: C-H in O=C(O)CC(=O)CF 91.4, F-H in hydrogen fluoride, F 136.3
  formed: C-F in O=C(O)CC(=O)C(F)F 107.2, H-H in hydrogen, [H][H] 104.1

O=C(O)CC(=O)Cc1ccc(C(F)(F)F)cc1 + water, O -> O=C(O)CC(=O)C(O)c1ccc(C(F)(F)F)cc1 + hydrogen, [H][H]: ΔH 18.6 kcal/mol
  broken: C-H in O=C(O)CC(=O)Cc1ccc(C(F)(F)F)cc1 85.2, O-H in water, O 118.6
  formed: C-O in O=C(O)CC(=O)C(O)c1ccc(C(F)(F)F)cc1 81.1, H-H in hydrogen, [H][H] 104.1